# Vibrations, computed (isolated molecules, harmonic)

## NCC1CCN(C2CC2)CC1, C9H18N2

Vibrational wavenumbers, cm⁻¹: 61, 91, 122, 152, 177, 224, 240, 255, 294, 353, 434, 439, 456, 476, 510, 580, 759, 797, 815, 826, 839, 863, 898, 926, 972, 985, 986, 1012, 1030, 1048, 1063, 1073, 1074, 1094, 1127, 1138, 1152, 1180, 1201, 1210, 1215, 1220, 1243, 1290, 1296, 1307, 1317, 1341, 1347, 1379, 1392, 1408, 1410, 1428, 1431, 1459, 1480, 1494, 1499, 1510, 1514, 1516, 1659, 2903, 2908, 2972, 2978, 3024, 3030, 3051, 3056, 3074, 3078, 3080, 3103, 3147, 3152, 3237, 3249, 3502, 3589
Zero-point energy: 167.6 kcal/mol
Entropy at 298.15 K (vibrations below 60 cm^-1 counted as 60): 430.6 J/(mol K)
Rotational constants (GHz): 3.149, 0.524, 0.475

## NCC1CCN(C=O)CC1, C7H14N2O

Vibrational wavenumbers, cm⁻¹: 35, 97, 141, 187, 215, 235, 296, 314, 348, 369, 443, 462, 491, 582, 665, 803, 825, 832, 866, 942, 971, 978, 1009, 1024, 1028, 1054, 1092, 1129, 1151, 1174, 1190, 1236, 1251, 1293, 1309, 1317, 1338, 1345, 1380, 1390, 1406, 1408, 1427, 1431, 1482, 1485, 1495, 1498, 1506, 1516, 1661, 1744, 2975, 2976, 2982, 3007, 3013, 3027, 3030, 3060, 3080, 3094, 3108, 3135, 3503, 3590
Zero-point energy: 135.0 kcal/mol
Entropy at 298.15 K (vibrations below 60 cm^-1 counted as 60): 408.4 J/(mol K)
Rotational constants (GHz): 3.398, 0.688, 0.620

## NCC1CCN(N)CC1, C6H15N3

Vibrational wavenumbers, cm⁻¹: 87, 122, 196, 231, 238, 269, 296, 346, 385, 397, 448, 476, 516, 612, 789, 822, 828, 852, 928, 959, 971, 997, 1016, 1041, 1072, 1109, 1131, 1145, 1173, 1182, 1185, 1233, 1271, 1286, 1303, 1306, 1338, 1352, 1362, 1378, 1392, 1410, 1420, 1435, 1479, 1491, 1498, 1512, 1514, 1663, 1663, 2902, 2914, 2966, 3016, 3024, 3030, 3067, 3073, 3078, 3082, 3111, 3370, 3510, 3551, 3592
Zero-point energy: 139.3 kcal/mol
Entropy at 298.15 K (vibrations below 60 cm^-1 counted as 60): 390.0 J/(mol K)
Rotational constants (GHz): 3.962, 0.901, 0.775